## Isomers (calculated, isolated molecules, 298.15 K)

### C8H12O2 (±0.8 kJ/mol)

{"isomer": "CO/C=C/[C@H](C=O)C1CC1", "enthalpy_above_the_lowest_of_these_kj_per_mol": 0.0}
{"isomer": "CO/C=C\\[C@H](C=O)C1CC1", "enthalpy_above_the_lowest_of_these_kj_per_mol": 4.1}

### C2H6O2SSi (±1.2 kJ/mol)

{"isomer": "O=C(O)C[SiH2]S", "enthalpy_above_the_lowest_of_these_kj_per_mol": 0.0}
{"isomer": "O=C(O)[SiH2]CS", "enthalpy_above_the_lowest_of_these_kj_per_mol": 109.9}

### C16H28N5PS2 (±1.4 kJ/mol)

{"isomer": "C=C(CS[C@H]1CCC[C@H]2C[C@@H](N(C)P(C)C)CS[C@@H]21)n1cnnn1", "enthalpy_above_the_lowest_of_these_kj_per_mol": 0.0}
{"isomer": "C=C(CS[C@H]1CCC[C@@H]2C[C@H](N(C)P(C)C)CS[C@H]21)n1cnnn1", "enthalpy_above_the_lowest_of_these_kj_per_mol": 5.3}
{"isomer": "C=C(CS[C@H]1CCC[C@H]2C[C@H](N(C)P(C)C)CS[C@H]21)n1cnnn1", "enthalpy_above_the_lowest_of_these_kj_per_mol": 13.9}
{"isomer": "C=C(CS[C@H]1CCC[C@H]2C[C@H](N(C)P(C)C)CS[C@@H]21)n1cnnn1", "enthalpy_above_the_lowest_of_these_kj_per_mol": 18.4}

### C13H26ClN2OP (±1.2 kJ/mol)

{"isomer": "CN[C@]12CN[C@H](Cl)O[C@@]1(P(C)C)CC[C@H]2C(C)C", "enthalpy_above_the_lowest_of_these_kj_per_mol": 0.0}
{"isomer": "CN[C@]12CN[C@H](Cl)O[C@@]1(P(C)C)CC[C@@H]2C(C)C", "enthalpy_above_the_lowest_of_these_kj_per_mol": 1.1}
{"isomer": "CN[C@]12CN[C@H](Cl)O[C@]1(P(C)C)CC[C@@H]2C(C)C", "enthalpy_above_the_lowest_of_these_kj_per_mol": 30.3}
{"isomer": "CN[C@]12CN[C@H](Cl)O[C@]1(P(C)C)CC[C@H]2C(C)C", "enthalpy_above_the_lowest_of_these_kj_per_mol": 53.6}

### C11H11NO (±2 kJ/mol)

{"isomer": "Nc1ccc(C2C=COC=C2)cc1", "enthalpy_above_the_lowest_of_these_kj_per_mol": 0.0}
{"isomer": "C1=CC(Oc2ccccc2)C=CN1", "enthalpy_above_the_lowest_of_these_kj_per_mol": 8.0}
{"isomer": "O[C@@H]1C=C[C@@H](c2ccncc2)C=C1", "enthalpy_above_the_lowest_of_these_kj_per_mol": 9.0}
{"isomer": "N#C[C@H]1CCC=C[C@@H]1c1ccco1", "enthalpy_above_the_lowest_of_these_kj_per_mol": 9.3}
{"isomer": "CC(=O)NC1=C[C@H]1c1ccccc1", "enthalpy_above_the_lowest_of_these_kj_per_mol": 74.9}

### C12H16N2 (±1 kJ/mol)

{"isomer": "CN(/C=C/c1ccncc1)CC1CC1", "enthalpy_above_the_lowest_of_these_kj_per_mol": 0.0}
{"isomer": "CN(/C=C\\c1ccncc1)CC1CC1", "enthalpy_above_the_lowest_of_these_kj_per_mol": 21.1}

### C10H16 (±0.8 kJ/mol)

{"isomer": "C#C[C@H]1CC[C@H](C)C[C@@H]1C", "enthalpy_above_the_lowest_of_these_kj_per_mol": 0.0}
{"isomer": "C#C[C@H]1CC[C@@H](C)C[C@H]1C", "enthalpy_above_the_lowest_of_these_kj_per_mol": 1.0}
{"isomer": "C#C[C@H]1CC[C@@H](C)C[C@@H]1C", "enthalpy_above_the_lowest_of_these_kj_per_mol": 7.6}
{"isomer": "C#C[C@H]1CC[C@H](C)C[C@H]1C", "enthalpy_above_the_lowest_of_these_kj_per_mol": 8.0}

### C16H22F2N2O2 (±4 kJ/mol)

{"isomer": "CCOc1ccc(NC(=O)N[C@H]2CCCC[C@@H]2C(F)F)cc1", "enthalpy_above_the_lowest_of_these_kj_per_mol": 0.0}
{"isomer": "OCC[C@H]1CCCN[C@H](C(F)F)[C@@]1(O)/N=C/c1ccccc1", "enthalpy_above_the_lowest_of_these_kj_per_mol": 134.2}